**Electron affinities of radicals (calculated, gas phase, 298.15 K, ±2 kJ/mol)**

| radical | anion | electron affinity (kJ/mol) |
| --- | --- | --- |
| N#C[CH]NCC(=O)O | N#C[CH-]NCC(=O)O | 159.4 |
| C=CCC=CC(=O)[CH]O | C=CCC=CC(=O)[CH-]O | 166.4 |
| N#CCN[CH]C(=O)O | N#CCN[CH-]C(=O)O | 168.9 |
| C=CCC=CC(=O)C[O] | C=CCC=CC(=O)C[O-] | 227.1 |
| [CH2]S(=O)(=O)Oc1ccc(O)cc1 | [CH2-]S(=O)(=O)Oc1ccc(O)cc1 | 258.1 |
| CS(=O)(=O)Oc1ccc([O])cc1 | CS(=O)(=O)Oc1ccc([O-])cc1 | 268.1 |